# Calculated electron affinities of radicals (isolated molecules, 298.15 K, from a machine-learned potential, ±0.5 kcal/mol)

radical: anion | electron affinity (kcal/mol)
[C]#CC1NC(=O)C1CC(=O)O: [C-]#CC1NC(=O)C1CC(=O)O | 87.2
C#CC1[N]C(=O)C1CC(=O)O: C#CC1[N-]C(=O)C1CC(=O)O | 90.6
C#CC1NC(=O)[C]1CC(=O)O: C#CC1NC(=O)[C-]1CC(=O)O | 60.9
C#CC1NC(=O)C1[CH]C(=O)O: C#CC1NC(=O)C1[CH-]C(=O)O | 53.7
C#CC1NC(=O)C1CC([O])=O: C#CC1NC(=O)C1CC(=O)[O-] | 88.0